Conformers (computed, isolated molecules, atoms numbered as in the SMILES, hydrogens last, machine-learned potential, ±0.1 kcal/mol)

CC(=O)c1nc(/C=N/[C@H]2NC[C@H]3CCCC[C@H]32)nnc1C=O

conformer: shape | energy above the lowest (kcal/mol)
1: C1-C2-C4-N5 -67°; N5-C6-C7-N8 170°; C7-N8-C9-N10 -2°; N19-C20-C21-O22 161°; C11 on C12 axial; C9 on C17 equatorial | 0.00
2: C1-C2-C4-N5 -13°; N5-C6-C7-N8 -1°; C7-N8-C9-N10 -2°; N19-C20-C21-O22 -45°; C11 on C12 axial; C9 on C17 equatorial | 0.39
3: C1-C2-C4-N5 -67°; N5-C6-C7-N8 178°; C7-N8-C9-N10 125°; N19-C20-C21-O22 161°; C11 on C12 axial; C9 on C17 equatorial | 1.75
4: C1-C2-C4-N5 -12°; N5-C6-C7-N8 165°; C7-N8-C9-N10 -3°; N19-C20-C21-O22 -46°; C11 on C12 axial; C9 on C17 equatorial | 2.07
5: C1-C2-C4-N5 12°; N5-C6-C7-N8 6°; C7-N8-C9-N10 128°; N19-C20-C21-O22 48°; C11 on C12 axial; C9 on C17 equatorial | 2.26

CC(=O)c1nc(/C=N/[C@H]2NC[C@H]3CCCC[C@@H]32)nnc1C=O

1: C1-C2-C4-N5 -63°; N5-C6-C7-N8 5°; C7-N8-C9-N10 129°; N19-C20-C21-O22 158°; C11 on C12 equatorial; C9 on C17 equatorial | 0.00
2: C1-C2-C4-N5 -61°; N5-C6-C7-N8 10°; C7-N8-C9-N10 134°; N19-C20-C21-O22 158°; C11 on C12 equatorial; C9 on C17 equatorial | 0.02
3: C1-C2-C4-N5 -72°; N5-C6-C7-N8 173°; C7-N8-C9-N10 129°; N19-C20-C21-O22 163°; C11 on C12 equatorial; C9 on C17 equatorial | 1.31

CC(=O)c1nc(CN)ncc1S(=O)(=O)CS(C)(=O)=O

1: C1-C2-C4-N5 -56°; N5-C6-C7-N8 2°; C6-C7-N8-H25 -56°; C10-C11-S12-O13 141°; C11-S12-C15-S16 69° | 0.00
2: C1-C2-C4-N5 -53°; N5-C6-C7-N8 -155°; C6-C7-N8-H25 -168°; C10-C11-S12-O13 140°; C11-S12-C15-S16 69° | 0.74
3: C1-C2-C4-N5 -57°; N5-C6-C7-N8 -29°; C6-C7-N8-H25 170°; C10-C11-S12-O13 141°; C11-S12-C15-S16 70° | 0.90
4: C1-C2-C4-N5 -48°; N5-C6-C7-N8 -167°; C6-C7-N8-H25 64°; C10-C11-S12-O13 10°; C11-S12-C15-S16 43° | 3.69

CC(=O)c1nc(COC(F)(F)F)nc2c1CCC[C@](N)(S)N2

1: C1-C2-C4-N5 -29°; N5-C6-C7-O8 -55°; C6-C7-O8-C9 -80°; C7-O8-C9-F10 -61°; C18-C19-N20-H34 -51° | 0.00
2: C1-C2-C4-N5 -23°; N5-C6-C7-O8 40°; C6-C7-O8-C9 83°; C7-O8-C9-F10 64°; C18-C19-N20-H34 -61° | 1.98
3: C1-C2-C4-N5 19°; N5-C6-C7-O8 -92°; C6-C7-O8-C9 -179°; C7-O8-C9-F10 61°; C18-C19-N20-H34 -177° | 2.34
4: C1-C2-C4-N5 18°; N5-C6-C7-O8 -17°; C6-C7-O8-C9 171°; C7-O8-C9-F10 58°; C18-C19-N20-H34 -178° | 2.82
5: C1-C2-C4-N5 -28°; N5-C6-C7-O8 131°; C6-C7-O8-C9 -80°; C7-O8-C9-F10 179°; C18-C19-N20-H34 65° | 3.35

CC(=O)c1nc(Cl)c([N+](=O)[O-])c([C@](C)(CS)N(C)C)n1

1: C1-C2-C4-N5 -2°; C6-C8-N9-O10 -100°; C8-C12-C13-C14 -81°; C12-C13-C15-S16 80°; C13-C15-S16-H29 -75° | 0.00
2: C1-C2-C4-N5 -2°; C6-C8-N9-O10 -75°; C8-C12-C13-C14 -164°; C12-C13-C15-S16 43°; C13-C15-S16-H29 63° | 0.78
3: C1-C2-C4-N5 4°; C6-C8-N9-O10 -100°; C8-C12-C13-C14 -87°; C12-C13-C15-S16 177°; C13-C15-S16-H29 74° | 0.93
4: C1-C2-C4-N5 -3°; C6-C8-N9-O10 75°; C8-C12-C13-C14 -89°; C12-C13-C15-S16 -177°; C13-C15-S16-H29 -83° | 1.03
5: C1-C2-C4-N5 -174°; C6-C8-N9-O10 -76°; C8-C12-C13-C14 -162°; C12-C13-C15-S16 51°; C13-C15-S16-H29 -178° | 1.97

CC(=O)c1nc(F)nc(OCCCO)n1

1: C1-C2-C4-N5 9°; N8-C9-O10-C11 -176°; C9-O10-C11-C12 -96°; O10-C11-C12-C13 72°; C11-C12-C13-O14 63°; hydrogen bond O14-H···O3 2.29 Å; hydrogen bond O14-H···N15 2.26 Å | 0.00
2: C1-C2-C4-N5 12°; N8-C9-O10-C11 -179°; C9-O10-C11-C12 -74°; O10-C11-C12-C13 154°; C11-C12-C13-O14 -55°; hydrogen bond O14-H···O3 2.27 Å | 1.97
3: C1-C2-C4-N5 1°; N8-C9-O10-C11 175°; C9-O10-C11-C12 -80°; O10-C11-C12-C13 -57°; C11-C12-C13-O14 73° | 3.42
4: C1-C2-C4-N5 2°; N8-C9-O10-C11 -179°; C9-O10-C11-C12 179°; O10-C11-C12-C13 -65°; C11-C12-C13-O14 -59° | 3.75
5: C1-C2-C4-N5 1°; N8-C9-O10-C11 2°; C9-O10-C11-C12 179°; O10-C11-C12-C13 -62°; C11-C12-C13-O14 -60° | 3.79